Computed proton affinities (isolated molecules, 298.15 K, machine-learned potential, ±0.5 kcal/mol):

C#CCC1NC1C#C:

ion formed         atom  proton affinity (kcal/mol)
C#CCC1[NH2+]C1C#C  N     219.6

C=COCC=C[SiH3]:

ion formed          atom  proton affinity (kcal/mol)
C=C[OH+]CC=C[SiH3]  O     186.7

COc1ccsc1CN:

ion formed        atom  proton affinity (kcal/mol)
COc1ccsc1C[NH3+]  N     226.7

C#CCN=C=S:

ion formed     atom  proton affinity (kcal/mol)
C#CC[NH+]=C=S  N     192.0
C#CCN=C=[SH+]  S     187.1

NCCOC(=O)C(O)F:

ion formed           atom  proton affinity (kcal/mol)
[NH3+]CCOC(=O)C(O)F  N     217.0

C#CC(CO)CC(C)C:

ion formed           atom  proton affinity (kcal/mol)
C#CC(C[OH2+])CC(C)C  O     191.4

N#CCC1CC1C(F)F:

ion formed          atom  proton affinity (kcal/mol)
[NH+]#CCC1CC1C(F)F  N     191.9

OC1CCCCNC1:

ion formed       atom  proton affinity (kcal/mol)
OC1CCCC[NH2+]C1  N     230.9

CC(=O)NCCCCO:

ion formed        atom  proton affinity (kcal/mol)
CC(=[OH+])NCCCCO  O     226.4

CC(=O)OCCC(C)O:

ion formed          atom  proton affinity (kcal/mol)
CC(=[OH+])OCCC(C)O  O     211.0

OCC(Cl)Br:

ion formed      atom  proton affinity (kcal/mol)
[OH2+]CC(Cl)Br  O     179.6

O=Cc1cnncn1:

ion formed       atom  proton affinity (kcal/mol)
O=Cc1cn[nH+]cn1  N     202.6
O=Cc1c[nH+]ncn1  N     201.0
O=Cc1cnnc[nH+]1  N     194.0
[OH+]=Cc1cnncn1  O     180.3